Conformers (calculated, gas phase, atoms numbered as in the SMILES, hydrogens last, ±0.4 kJ/mol)

**CN(C)c1sncc1N(C)[C@@H]1CC[C@@H](Cl)C1**

conformer: shape | energy above the lowest (kJ/mol)
1: C1-N2-C4-S5 -2°; C7-C8-N9-C10 42°; C8-N9-C11-C12 62° | 0.0
2: C1-N2-C4-S5 -128°; C7-C8-N9-C10 15°; C8-N9-C11-C12 -170° | 0.4
3: C1-N2-C4-S5 2°; C7-C8-N9-C10 -98°; C8-N9-C11-C12 171° | 0.6
4: C1-N2-C4-S5 3°; C7-C8-N9-C10 -110°; C8-N9-C11-C12 177° | 0.7
5: C1-N2-C4-S5 -3°; C7-C8-N9-C10 62°; C8-N9-C11-C12 -53° | 2.2

**CN(C)c1sncc1N(C)[C@@H]1CC[C@H](Cl)C1**

1: C1-N2-C4-S5 -127°; C7-C8-N9-C10 15°; C8-N9-C11-C12 -162° | 0.0
2: C1-N2-C4-S5 -4°; C7-C8-N9-C10 51°; C8-N9-C11-C12 -46° | 1.1
3: C1-N2-C4-S5 0°; C7-C8-N9-C10 86°; C8-N9-C11-C12 -48° | 1.4
4: C1-N2-C4-S5 137°; C7-C8-N9-C10 -52°; C8-N9-C11-C12 165° | 3.5
5: C1-N2-C4-S5 -126°; C7-C8-N9-C10 14°; C8-N9-C11-C12 -159° | 3.9